Vibrations of CC#CCC(=O)/N=C\c1ccc(C(F)(F)F)cc1, C13H10F3NO (calculated, gas phase, harmonic)

Vibrational wavenumbers, cm⁻¹: 11, 18, 29, 36, 53, 70, 97, 106, 147, 180, 197, 234, 254, 290, 309, 367, 385, 404, 410, 434, 452, 495, 520, 584, 596, 614, 639, 691, 699, 753, 770, 803, 819, 850, 860, 870, 952, 976, 992, 1006, 1036, 1055, 1057, 1091, 1134, 1155, 1169, 1177, 1210, 1214, 1227, 1259, 1313, 1332, 1348, 1359, 1419, 1420, 1461, 1465, 1488, 1489, 1557, 1625, 1667, 1727, 1758, 2321, 3045, 3059, 3102, 3117, 3123, 3124, 3183, 3206, 3216, 3226
Zero-point energy: 5.511 eV
Entropy at 298.15 K (vibrations below 60 cm^-1 counted as 60): 563.2 J/(mol K)
Rotational constants (GHz): 0.790, 0.239, 0.224